## Geometry and vibrations of CC#C[C@](N)(O)CCCO, C7H13NO2, computed (gas phase, Å, at the energy minimum)

23
CC#C[C@](N)(O)CCCO
C 2.9273 -1.6400 0.7176
C 1.5252 -1.2356 0.6478
C 0.3629 -0.9092 0.6096
C -1.0630 -0.5066 0.5517
N -1.7048 -1.0322 1.7295
O -1.6823 -1.0593 -0.6044
C -1.2122 1.0244 0.5766
C -1.0230 1.7539 -0.7510
C 0.3098 1.5599 -1.4532
O 0.4187 0.2693 -2.0585
H 3.0994 -2.2585 1.5960
H 3.2089 -2.2139 -0.1631
H 3.5770 -0.7692 0.7816
H -1.5828 -2.0367 1.7532
H -2.6986 -0.8515 1.6548
H -1.1944 -0.7387 -1.3767
H -0.5271 1.4123 1.3313
H -2.2247 1.2276 0.9315
H -1.8159 1.4692 -1.4452
H -1.1481 2.8224 -0.5601
H 1.1396 1.7196 -0.7609
H 0.4017 2.2856 -2.2600
H 0.9063 -0.2929 -1.4480

Frequencies (harmonic, cm-1): 8, 70, 87, 130, 152, 196, 235, 268, 294, 316, 336, 388, 408, 437, 471, 506, 567, 613, 646, 677, 817, 870, 892, 925, 935, 1022, 1056, 1060, 1068, 1092, 1118, 1128, 1160, 1211, 1265, 1290, 1362, 1385, 1396, 1408, 1415, 1421, 1435, 1478, 1486, 1491, 1493, 1509, 1664, 2305, 3034, 3036, 3045, 3050, 3081, 3096, 3100, 3125, 3128, 3496, 3585, 3689, 3772
Zero-point energy: 522 kJ/mol
Entropy at 298.15 K (vibrations below 60 cm^-1 counted as 60): 442.1 J/(mol K)
Rotational constants (GHz): 1.423, 1.132, 0.781